## Electron affinities of radicals (calculated, isolated molecules, 298.15 K, ±0.5 kcal/mol)

radical: anion, electron affinity (kcal/mol)
C[Si](C)(C)CC#C[O]: C[Si](C)(C)CC#C[O-], 47.5
[NH]Cc1cccnc1O[N+](=O)[O-]: [NH-]Cc1cccnc1O[N+](=O)[O-], 33.9
CCc1cc([N]C(C)=O)on1: CCc1cc([N-]C(C)=O)on1, 70.2
[CH2]C(=O)Nc1cc(CC)no1: [CH2-]C(=O)Nc1cc(CC)no1, 55.1
N#C[CH]NC(=O)NCBr: N#C[CH-]NC(=O)NCBr, 51.0
N#CC[N]C(=O)NCBr: N#CC[N-]C(=O)NCBr, 86.4
COC[N]c1cccc(CO)c1: COC[N-]c1cccc(CO)c1, 47.0
COCNc1cccc(C[O])c1: COCNc1cccc(C[O-])c1, 47.8
[CH2]S(=O)(=O)c1cc(-c2ccc(F)cc2)[nH]n1: [CH2-]S(=O)(=O)c1cc(-c2ccc(F)cc2)[nH]n1, 54.3
CS(=O)(=O)C1=N[N]C(c2ccc(F)cc2)=C1: CS(=O)(=O)c1cc(-c2ccc(F)cc2)[n-]n1, 87.8
[O]C(=O)c1ccc(Cc2ccccc2)nc1: O=C([O-])c1ccc(Cc2ccccc2)nc1, 88.6
CC#CC1=CN=N[N]1: CC#Cc1cnn[n-]1, 78.3
[CH2]C(=O)CNC(=O)C(N)Br: [CH2-]C(=O)CNC(=O)C(N)Br, 58.8
CC(=O)[CH]NC(=O)C(N)Br: CC(=O)[CH-]NC(=O)C(N)Br, 49.7
CC(=O)C[N]C(=O)C(N)Br: CC(=O)C[N-]C(=O)C(N)Br, 83.8
CC([O])(O)CCl: CC([O-])(O)CCl, 65.5